Computed conformers (isolated molecules, atoms numbered as in the SMILES, hydrogens last, ±0.1 kcal/mol)

CSCOCC(F)(F)F

{"conformer": "1", "shape": "C1-S2-C3-O4 64°; S2-C3-O4-C5 69°; C3-O4-C5-C6 -172°; O4-C5-C6-F7 61°", "energy_above_the_lowest_kcal_per_mol": 0.00}
{"conformer": "2", "shape": "C1-S2-C3-O4 65°; S2-C3-O4-C5 68°; C3-O4-C5-C6 91°; O4-C5-C6-F7 178°", "energy_above_the_lowest_kcal_per_mol": 0.04}
{"conformer": "3", "shape": "C1-S2-C3-O4 70°; S2-C3-O4-C5 -172°; C3-O4-C5-C6 94°; O4-C5-C6-F7 59°", "energy_above_the_lowest_kcal_per_mol": 2.41}
{"conformer": "4", "shape": "C1-S2-C3-O4 68°; S2-C3-O4-C5 -159°; C3-O4-C5-C6 -81°; O4-C5-C6-F7 65°", "energy_above_the_lowest_kcal_per_mol": 2.57}
{"conformer": "5", "shape": "C1-S2-C3-O4 -67°; S2-C3-O4-C5 178°; C3-O4-C5-C6 -173°; O4-C5-C6-F7 -61°", "energy_above_the_lowest_kcal_per_mol": 2.70}

16
CSCOCC(F)(F)F conformer 1, 0.00 kcal/mol
C -1.8701 -1.6862 -0.4355
S -2.1236 0.0970 -0.3742
C -1.0536 0.4574 1.0293
O 0.3097 0.1758 0.8133
C 0.9109 1.0380 -0.1130
C 2.2932 0.5104 -0.4005
F 2.2573 -0.7128 -0.9304
F 3.0506 0.4548 0.6942
F 2.9044 1.3164 -1.2773
H -2.2225 -2.1512 0.4825
H -0.8192 -1.9133 -0.5908
H -2.4498 -2.0625 -1.2740
H -1.2087 1.5125 1.2703
H -1.3472 -0.1565 1.8768
H 0.3591 1.0679 -1.0550
H 1.0095 2.0523 0.2843

16
CSCOCC(F)(F)F conformer 2, 0.04 kcal/mol
C 0.1389 -0.5630 -2.7560
S -1.2241 -0.1672 -1.6461
C -0.6097 -0.9801 -0.1635
O 0.5806 -0.4182 0.3600
C 0.4414 0.8694 0.8971
C 0.1272 0.8249 2.3771
F 0.0422 2.0700 2.8590
F -1.0396 0.2156 2.6261
F 1.0646 0.1829 3.0714
H -0.0695 -0.0772 -3.7054
H 0.2055 -1.6377 -2.9105
H 1.0756 -0.1844 -2.3568
H -0.3600 -2.0132 -0.3901
H -1.4250 -0.9519 0.5590
H -0.3393 1.4427 0.3938
H 1.3911 1.3874 0.7846

16
CSCOCC(F)(F)F conformer 3, 2.41 kcal/mol
C -0.7558 2.3519 0.7470
S -2.1678 1.3258 0.2996
C -1.2836 -0.0101 -0.4739
O -0.5584 -0.7471 0.5056
C 0.3103 -1.6991 -0.0436
C 1.7101 -1.1437 -0.2080
F 2.2230 -0.7435 0.9537
F 2.5187 -2.0827 -0.7121
F 1.7435 -0.0940 -1.0397
H -1.1514 3.2493 1.2154
H -0.1908 2.6303 -0.1400
H -0.1163 1.8278 1.4513
H -0.6058 0.3882 -1.2299
H -2.0285 -0.6503 -0.9529
H -0.0247 -2.0634 -1.0175
H 0.3776 -2.5395 0.6448

16
CSCOCC(F)(F)F conformer 4, 2.57 kcal/mol
C -1.1668 -2.4965 0.9021
S -2.1936 -1.2028 0.1861
C -1.0150 0.1316 0.2266
O 0.0440 -0.1226 -0.6896
C 1.2210 0.5845 -0.4288
C 1.1817 2.0121 -0.9363
F 0.2612 2.7466 -0.2973
F 0.9086 2.0747 -2.2363
F 2.3695 2.5945 -0.7353
H -0.8849 -2.2437 1.9223
H -0.2818 -2.6547 0.2921
H -1.7610 -3.4065 0.9129
H -1.5599 1.0372 -0.0383
H -0.6065 0.2419 1.2356
H 1.4547 0.6232 0.6392
H 2.0288 0.0807 -0.9550

CSCOCCCl

{"conformer": "1", "shape": "C1-S2-C3-O4 -61°; S2-C3-O4-C5 -70°; C3-O4-C5-C6 169°; O4-C5-C6-Cl7 -69°", "energy_above_the_lowest_kcal_per_mol": 0.00}
{"conformer": "2", "shape": "C1-S2-C3-O4 -67°; S2-C3-O4-C5 -72°; C3-O4-C5-C6 178°; O4-C5-C6-Cl7 179°", "energy_above_the_lowest_kcal_per_mol": 0.24}
{"conformer": "3", "shape": "C1-S2-C3-O4 -66°; S2-C3-O4-C5 -71°; C3-O4-C5-C6 -177°; O4-C5-C6-Cl7 68°", "energy_above_the_lowest_kcal_per_mol": 0.49}
{"conformer": "4", "shape": "C1-S2-C3-O4 -66°; S2-C3-O4-C5 -68°; C3-O4-C5-C6 110°; O4-C5-C6-Cl7 175°", "energy_above_the_lowest_kcal_per_mol": 0.88}
{"conformer": "5", "shape": "C1-S2-C3-O4 64°; S2-C3-O4-C5 73°; C3-O4-C5-C6 87°; O4-C5-C6-Cl7 -180°", "energy_above_the_lowest_kcal_per_mol": 1.11}

16
CSCOCCCl conformer 1, 0.00 kcal/mol
C -1.5028 1.4753 1.2939
S 0.2767 1.4380 1.5749
C 0.7989 1.3505 -0.1508
O 0.3400 0.2184 -0.8430
C 0.9449 -0.9844 -0.4222
C 0.1872 -2.1336 -1.0282
Cl -1.4460 -2.2783 -0.3240
H -1.8189 0.5706 0.7819
H -1.9802 1.5280 2.2688
H -1.7773 2.3524 0.7115
H 1.8914 1.4000 -0.1378
H 0.4033 2.2086 -0.6889
H 1.9841 -1.0231 -0.7721
H 0.9376 -1.0570 0.6677
H 0.7007 -3.0706 -0.8343
H 0.0606 -1.9946 -2.0974

16
CSCOCCCl conformer 2, 0.24 kcal/mol
C -0.3600 -1.3528 -2.2711
S 0.1454 0.3707 -2.1291
C 1.2749 0.1935 -0.7333
O 0.6593 -0.1523 0.4808
C -0.0847 0.9085 1.0497
C -0.7156 0.3587 2.3053
Cl -1.6560 1.6417 3.1060
H -0.7922 -1.6981 -1.3361
H -1.1111 -1.4038 -3.0547
H 0.4866 -1.9782 -2.5455
H 1.8060 1.1458 -0.6520
H 1.9845 -0.6016 -0.9500
H 0.5747 1.7480 1.2920
H -0.8538 1.2578 0.3576
H 0.0383 0.0162 3.0064
H -1.3964 -0.4542 2.0741

16
CSCOCCCl conformer 3, 0.49 kcal/mol
C 0.6743 -0.0224 2.5905
S -0.5135 -1.1294 1.8092
C 0.3608 -1.3770 0.2475
O 0.4663 -0.2313 -0.5538
C -0.7599 0.1569 -1.1333
C -0.5138 1.3423 -2.0246
Cl 0.4566 0.9042 -3.4547
H 0.8421 0.8510 1.9662
H 0.2495 0.2906 3.5404
H 1.6152 -0.5375 2.7712
H -0.1727 -2.1781 -0.2719
H 1.3791 -1.6947 0.4581
H -1.1851 -0.6715 -1.7096
H -1.4747 0.4407 -0.3538
H 0.0317 2.1156 -1.4922
H -1.4558 1.7408 -2.3891

16
CSCOCCCl conformer 4, 0.88 kcal/mol
C 2.1792 -0.3899 -0.7749
S 0.8937 -1.5985 -0.4105
C -0.4685 -0.8045 -1.2905
O -0.8786 0.4330 -0.7692
C -1.4942 0.3627 0.5080
C -0.5739 0.9700 1.5454
Cl -1.4093 1.0108 3.1204
H 1.8857 0.5957 -0.4216
H 3.0785 -0.7058 -0.2528
H 2.3791 -0.3550 -1.8437
H -1.2851 -1.5306 -1.2819
H -0.1657 -0.6113 -2.3171
H -2.4251 0.9270 0.4646
H -1.7233 -0.6701 0.7765
H -0.3177 1.9918 1.2825
H 0.3253 0.3746 1.6648